Enthalpies of isomers of C3H5ClFNO (computed, gas phase, 298.15 K, ±0.7 kJ/mol)

isomer: enthalpy above the lowest of these (kJ/mol)
- O/N=C(\F)CCCl: 0
- O/N=C(/F)CCCl: 5